Conformers (computed, gas phase, atoms numbered as in the SMILES, hydrogens last, ±0.004 eV)

OB(O)C/C=C/[SiH3]:

{"conformer": "1", "shape": "H8-O1-B2-O3 -1°; O1-B2-O3-H9 -179°; O1-B2-C4-C5 158°; B2-C4-C5-C6 92°", "energy_above_the_lowest_ev": 0.000}
{"conformer": "2", "shape": "H8-O1-B2-O3 -179°; O1-B2-O3-H9 0°; O1-B2-C4-C5 -151°; B2-C4-C5-C6 122°", "energy_above_the_lowest_ev": 0.068}

OB(O)C/C=C\[SiH3]:

{"conformer": "1", "shape": "H8-O1-B2-O3 180°; O1-B2-O3-H9 -1°; O1-B2-C4-C5 -22°; B2-C4-C5-C6 92°", "energy_above_the_lowest_ev": 0.000}
{"conformer": "2", "shape": "H8-O1-B2-O3 180°; O1-B2-O3-H9 179°; O1-B2-C4-C5 160°; B2-C4-C5-C6 93°", "energy_above_the_lowest_ev": 0.099}
{"conformer": "3", "shape": "H8-O1-B2-O3 179°; O1-B2-O3-H9 180°; O1-B2-C4-C5 -20°; B2-C4-C5-C6 93°", "energy_above_the_lowest_ev": 0.100}
{"conformer": "4", "shape": "H8-O1-B2-O3 1°; O1-B2-O3-H9 1°; O1-B2-C4-C5 38°; B2-C4-C5-C6 118°", "energy_above_the_lowest_ev": 0.189}